Effects of one substituent (computed, gas phase, 298.15 K, from a machine-learned potential, ±0.6 kcal/mol):

**Bond dissociation enthalpy**

{"substituent": "vinyl", "molecule": "C=CCCC(C)C(N)=O", "product": "C=C[CH]CC(C)C(N)=O + [H]", "bond_dissociation_enthalpy_kcal_per_mol": 85.9}
{"substituent": "phenyl", "molecule": "CC(CCc1ccccc1)C(N)=O", "product": "CC(C[CH]c1ccccc1)C(N)=O + [H]", "bond_dissociation_enthalpy_kcal_per_mol": 88.4}
{"substituent": "acetyl", "molecule": "CC(=O)CCC(C)C(N)=O", "product": "CC(=O)[CH]CC(C)C(N)=O + [H]", "bond_dissociation_enthalpy_kcal_per_mol": 92.8}
{"substituent": "mercapto", "molecule": "CC(CCS)C(N)=O", "product": "CC(C[CH]S)C(N)=O + [H]", "bond_dissociation_enthalpy_kcal_per_mol": 93.6}
{"substituent": "carbamoyl", "molecule": "CC(CCC(N)=O)C(N)=O", "product": "CC(C[CH]C(N)=O)C(N)=O + [H]", "bond_dissociation_enthalpy_kcal_per_mol": 95.2}
{"substituent": "methoxy", "molecule": "COCCC(C)C(N)=O", "product": "CO[CH]CC(C)C(N)=O + [H]", "bond_dissociation_enthalpy_kcal_per_mol": 95.6}
{"substituent": "benzyl", "molecule": "CC(CCCc1ccccc1)C(N)=O", "product": "CC(C[CH]Cc1ccccc1)C(N)=O + [H]", "bond_dissociation_enthalpy_kcal_per_mol": 96.9}
{"substituent": "aminomethyl", "molecule": "CC(CCCN)C(N)=O", "product": "CC(C[CH]CN)C(N)=O + [H]", "bond_dissociation_enthalpy_kcal_per_mol": 97.8}
{"substituent": "chloro", "molecule": "CC(CCCl)C(N)=O", "product": "CC(C[CH]Cl)C(N)=O + [H]", "bond_dissociation_enthalpy_kcal_per_mol": 98.0}
{"substituent": "hydroxymethyl", "molecule": "CC(CCCO)C(N)=O", "product": "CC(C[CH]CO)C(N)=O + [H]", "bond_dissociation_enthalpy_kcal_per_mol": 98.8}
{"substituent": "bromo", "molecule": "CC(CCBr)C(N)=O", "product": "CC(C[CH]Br)C(N)=O + [H]", "bond_dissociation_enthalpy_kcal_per_mol": 99.3}
{"substituent": "trifluoromethyl", "molecule": "CC(CCC(F)(F)F)C(N)=O", "product": "CC(C[CH]C(F)(F)F)C(N)=O + [H]", "bond_dissociation_enthalpy_kcal_per_mol": 101.6}

**Deprotonation enthalpy**

{"substituent": "cyano", "molecule": "N#CCOC(=O)C(N)c1ccccc1", "product": "N#CCOC(=O)C([NH-])c1ccccc1", "deprotonation_enthalpy_kcal_per_mol": 367.9}
{"substituent": "nitro", "molecule": "NC(C(=O)OC[N+](=O)[O-])c1ccccc1", "product": "[NH-]C(C(=O)OC[N+](=O)[O-])c1ccccc1", "deprotonation_enthalpy_kcal_per_mol": 370.2}
{"substituent": "bromo", "molecule": "NC(C(=O)OCBr)c1ccccc1", "product": "[NH-]C(C(=O)OCBr)c1ccccc1", "deprotonation_enthalpy_kcal_per_mol": 373.7}
{"substituent": "hydroxymethyl", "molecule": "NC(C(=O)OCCO)c1ccccc1", "product": "[NH-]C(C(=O)OCCO)c1ccccc1", "deprotonation_enthalpy_kcal_per_mol": 374.5}
{"substituent": "chloro", "molecule": "NC(C(=O)OCCl)c1ccccc1", "product": "[NH-]C(C(=O)OCCl)c1ccccc1", "deprotonation_enthalpy_kcal_per_mol": 375.1}
{"substituent": "fluoro", "molecule": "NC(C(=O)OCF)c1ccccc1", "product": "[NH-]C(C(=O)OCF)c1ccccc1", "deprotonation_enthalpy_kcal_per_mol": 375.8}
{"substituent": "acetoxy", "molecule": "CC(=O)OCOC(=O)C(N)c1ccccc1", "product": "CC(=O)OCOC(=O)C([NH-])c1ccccc1", "deprotonation_enthalpy_kcal_per_mol": 375.8}
{"substituent": "dimethylamino", "molecule": "CN(C)COC(=O)C(N)c1ccccc1", "product": "CN(C)COC(=O)C([NH-])c1ccccc1", "deprotonation_enthalpy_kcal_per_mol": 379.3}
{"substituent": "vinyl", "molecule": "C=CCOC(=O)C(N)c1ccccc1", "product": "C=CCOC(=O)C([NH-])c1ccccc1", "deprotonation_enthalpy_kcal_per_mol": 379.6}
{"substituent": "tert-butyl", "molecule": "CC(C)(C)COC(=O)C(N)c1ccccc1", "product": "CC(C)(C)COC(=O)C([NH-])c1ccccc1", "deprotonation_enthalpy_kcal_per_mol": 381.6}
{"substituent": "phenyl", "molecule": "NC(C(=O)OCc1ccccc1)c1ccccc1", "product": "[NH-]C(C(=O)OCc1ccccc1)c1ccccc1", "deprotonation_enthalpy_kcal_per_mol": 381.9}
{"substituent": "ethyl", "molecule": "CCCOC(=O)C(N)c1ccccc1", "product": "CCCOC(=O)C([NH-])c1ccccc1", "deprotonation_enthalpy_kcal_per_mol": 382.9}

**Proton affinity**

{"substituent": "cyano", "molecule": "N#CC(O)C(=O)OCC1CC1", "product": "N#CC(O)C(=O)[OH+]CC1CC1", "proton_affinity_kcal_per_mol": 174.4}
{"substituent": "fluoro", "molecule": "O=C(OCC1CC1)C(O)F", "product": "O=C([OH+]CC1CC1)C(O)F", "proton_affinity_kcal_per_mol": 178.8}
{"substituent": "trifluoromethyl", "molecule": "O=C(OCC1CC1)C(O)C(F)(F)F", "product": "O=C([OH+]CC1CC1)C(O)C(F)(F)F", "proton_affinity_kcal_per_mol": 178.8}
{"substituent": "hydroxy", "molecule": "O=C(OCC1CC1)C(O)O", "product": "O=C([OH+]CC1CC1)C(O)O", "proton_affinity_kcal_per_mol": 184.5}
{"substituent": "ethynyl", "molecule": "C#CC(O)C(=O)OCC1CC1", "product": "C#CC(O)C(=O)[OH+]CC1CC1", "proton_affinity_kcal_per_mol": 185.5}
{"substituent": "carboxy", "molecule": "O=C(O)C(O)C(=O)OCC1CC1", "product": "O=C(O)C(O)C(=O)[OH+]CC1CC1", "proton_affinity_kcal_per_mol": 186.0}
{"substituent": "H", "molecule": "O=C(CO)OCC1CC1", "product": "O=C(CO)[OH+]CC1CC1", "proton_affinity_kcal_per_mol": 186.1}
{"substituent": "methylthio", "molecule": "CSC(O)C(=O)OCC1CC1", "product": "CSC(O)C(=O)[OH+]CC1CC1", "proton_affinity_kcal_per_mol": 187.2}
{"substituent": "phenyl", "molecule": "O=C(OCC1CC1)C(O)c1ccccc1", "product": "O=C([OH+]CC1CC1)C(O)c1ccccc1", "proton_affinity_kcal_per_mol": 190.9}
{"substituent": "cyclopropyl", "molecule": "O=C(OCC1CC1)C(O)C1CC1", "product": "O=C([OH+]CC1CC1)C(O)C1CC1", "proton_affinity_kcal_per_mol": 191.3}
{"substituent": "tert-butyl", "molecule": "CC(C)(C)C(O)C(=O)OCC1CC1", "product": "CC(C)(C)C(O)C(=O)[OH+]CC1CC1", "proton_affinity_kcal_per_mol": 192.4}
{"substituent": "benzyl", "molecule": "O=C(OCC1CC1)C(O)Cc1ccccc1", "product": "O=C([OH+]CC1CC1)C(O)Cc1ccccc1", "proton_affinity_kcal_per_mol": 192.9}